**Computed isomers of C12H15FN2O2S (gas phase, 298.15 K, machine-learned potential, ±0.3 kcal/mol)**

isomer	enthalpy above the lowest of these (kcal/mol)
CO[C@H]1O[C@]2(CCc3cccnn3)[C@@H](F)C[C@H]2S1	27.1
CO[C@H]1O[C@]2(CCc3cccnn3)[C@H](F)C[C@@H]2S1	1.2
CO[C@H]1O[C@@]2(CCc3cccnn3)[C@@H](F)C[C@H]2S1	0.0